**Calculated vibrations (isolated molecules, harmonic)**

**C=CCCOCOC(F)(F)F, C6H9F3O2**

Vibrational wavenumbers, cm⁻¹: 18, 36, 43, 80, 106, 159, 192, 255, 338, 380, 412, 444, 472, 556, 602, 644, 651, 717, 810, 848, 942, 949, 983, 1015, 1031, 1052, 1094, 1157, 1187, 1197, 1214, 1252, 1269, 1300, 1305, 1317, 1333, 1346, 1431, 1461, 1465, 1497, 1521, 1530, 1697, 3011, 3048, 3067, 3069, 3104, 3143, 3151, 3159, 3240
Zero-point energy: 96.2 kcal/mol
Entropy at 298.15 K (vibrations below 60 cm^-1 counted as 60): 449.5 J/(mol K)
Rotational constants (GHz): 2.696, 0.442, 0.420

**C=CCCOCSC, C6H12OS**

Vibrational wavenumbers, cm⁻¹: 27, 59, 70, 105, 154, 180, 210, 276, 334, 377, 431, 514, 660, 706, 755, 845, 874, 916, 935, 984, 988, 1013, 1022, 1055, 1061, 1136, 1184, 1258, 1271, 1306, 1324, 1336, 1361, 1363, 1425, 1457, 1472, 1479, 1482, 1496, 1522, 1698, 2998, 3021, 3035, 3045, 3048, 3092, 3113, 3136, 3138, 3147, 3152, 3235
Zero-point energy: 107.6 kcal/mol
Entropy at 298.15 K (vibrations below 60 cm^-1 counted as 60): 423.2 J/(mol K)
Rotational constants (GHz): 2.512, 1.002, 0.818

**C=CCCOC[N+](=O)[O-], C5H9NO3**

Vibrational wavenumbers, cm⁻¹: 34, 46, 66, 93, 153, 211, 308, 333, 380, 444, 556, 575, 649, 711, 812, 896, 946, 951, 985, 1013, 1030, 1089, 1136, 1185, 1240, 1252, 1294, 1317, 1326, 1335, 1371, 1408, 1436, 1463, 1493, 1498, 1522, 1631, 1697, 3010, 3046, 3062, 3082, 3107, 3143, 3151, 3161, 3240
Zero-point energy: 91.3 kcal/mol
Entropy at 298.15 K (vibrations below 60 cm^-1 counted as 60): 414.5 J/(mol K)
Rotational constants (GHz): 4.327, 0.652, 0.604

**C=CCCOC[SiH3], C5H12OSi**

Vibrational wavenumbers, cm⁻¹: 47, 64, 92, 114, 159, 167, 274, 321, 380, 478, 527, 608, 679, 775, 840, 875, 885, 935, 939, 960, 967, 993, 1027, 1050, 1093, 1157, 1172, 1239, 1253, 1286, 1316, 1318, 1364, 1420, 1459, 1479, 1486, 1524, 1694, 2249, 2265, 2268, 2969, 2983, 3007, 3020, 3041, 3089, 3141, 3170, 3234
Zero-point energy: 98.4 kcal/mol
Entropy at 298.15 K (vibrations below 60 cm^-1 counted as 60): 408.8 J/(mol K)
Rotational constants (GHz): 5.334, 0.778, 0.719

**C=CCCOCc1ccc(OC)cc1, C12H16O2**

Vibrational wavenumbers, cm⁻¹: 20, 29, 42, 74, 88, 113, 155, 191, 247, 258, 260, 319, 353, 364, 408, 422, 458, 515, 521, 600, 646, 680, 719, 766, 822, 834, 842, 854, 874, 934, 944, 970, 983, 1026, 1027, 1036, 1048, 1083, 1094, 1127, 1148, 1168, 1183, 1192, 1214, 1238, 1247, 1277, 1286, 1302, 1316, 1337, 1352, 1365, 1397, 1424, 1454, 1459, 1479, 1480, 1499, 1507, 1518, 1526, 1554, 1632, 1665, 1693, 2982, 2998, 3021, 3028, 3042, 3086, 3087, 3088, 3140, 3159, 3169, 3171, 3183, 3206, 3220, 3234
Zero-point energy: 160.8 kcal/mol
Entropy at 298.15 K (vibrations below 60 cm^-1 counted as 60): 501.2 J/(mol K)
Rotational constants (GHz): 1.981, 0.242, 0.238

**C=CCOCB(O)O, C4H9BO3**

Vibrational wavenumbers, cm⁻¹: 34, 69, 86, 147, 162, 301, 362, 398, 438, 465, 508, 591, 666, 675, 807, 917, 930, 951, 960, 1009, 1025, 1033, 1073, 1138, 1187, 1242, 1280, 1315, 1322, 1385, 1424, 1462, 1471, 1491, 1499, 1694, 2993, 3007, 3035, 3090, 3143, 3161, 3237, 3810, 3860
Zero-point energy: 87.0 kcal/mol
Entropy at 298.15 K (vibrations below 60 cm^-1 counted as 60): 397.2 J/(mol K)
Rotational constants (GHz): 4.568, 0.912, 0.813